Conformers of OCC[C@H]1CCC[C@@H](COc2nncnc2C(F)(F)F)C1 (calculated, isolated molecules, atoms numbered as in the SMILES, hydrogens last, machine-learned potential, ±0.004 eV)

conformer: shape | relative energy (eV)
- 1: H22-O1-C2-C3 -58°; O1-C2-C3-C4 178°; C2-C3-C4-C5 64°; C7-C8-C9-O10 -176°; C8-C9-O10-C11 -178°; C3 on C4 equatorial; C9 on C8 equatorial | 0.000
- 2: H22-O1-C2-C3 -176°; O1-C2-C3-C4 -174°; C2-C3-C4-C5 174°; C7-C8-C9-O10 -60°; C8-C9-O10-C11 179°; C3 on C4 equatorial; C9 on C8 equatorial | 0.008
- 3: H22-O1-C2-C3 -61°; O1-C2-C3-C4 -173°; C2-C3-C4-C5 173°; C7-C8-C9-O10 -60°; C8-C9-O10-C11 -82°; C3 on C4 equatorial; C9 on C8 equatorial | 0.026
- 4: H22-O1-C2-C3 -176°; O1-C2-C3-C4 -78°; C2-C3-C4-C5 65°; C7-C8-C9-O10 -58°; C8-C9-O10-C11 -80°; C3 on C4 equatorial; C9 on C8 equatorial | 0.039
- 5: H22-O1-C2-C3 -175°; O1-C2-C3-C4 -61°; C2-C3-C4-C5 -46°; C7-C8-C9-O10 -175°; C8-C9-O10-C11 -177°; C3 on C4 equatorial; C9 on C8 equatorial | 0.042